## Calculated electron affinities of radicals (gas phase, 298.15 K, machine-learned potential, ±0.5 kcal/mol)

radical: anion, electron affinity (kcal/mol)
COCN[C](C(=O)O)c1ccco1: COCN[C-](C(=O)O)c1ccco1, 42.2
[O]C(=O)C(Br)NC1CO1: O=C([O-])C(Br)NC1CO1, 98.2
O=C(O)[C](Br)NC1CO1: O=C(O)[C-](Br)NC1CO1, 43.7
CC(C)(C)C1C[CH]C(=O)C(F)C1: CC(C)(C)C1C[CH-]C(=O)C(F)C1, 46.1
CC(C)(C)C1CCC(=O)[C](F)C1: CC(C)(C)C1CCC(=O)[C-](F)C1, 37.6
[CH2]C(=O)Nc1cccc2cnnnc12: [CH2-]C(=O)Nc1cccc2cnnnc12, 53.5
CC(=O)[N]c1cccc2cnnnc12: CC(=O)[N-]c1cccc2cnnnc12, 71.8
N#C[C](N)CC1CCC1: N#C[C-](N)CC1CCC1, 22.0
N#CC([NH])CC1CCC1: N#CC([NH-])CC1CCC1, 39.5